## Calculated isomers of C10H12Cl2S (isolated molecules, 298.15 K, ±0.02 eV)

{"isomer": "CS[C@H](Cl)CCc1ccc(Cl)cc1", "relative_enthalpy_ev": 0.000}
{"isomer": "CSCC[C@H](Cl)c1ccc(Cl)cc1", "relative_enthalpy_ev": 0.029}
{"isomer": "CCSc1c(Cl)ccc(CC)c1Cl", "relative_enthalpy_ev": 0.110}